Computed geometry and vibrations (gas phase, Å, at the energy minimum)

C#C[C@]1(OC)C[C@](S)(C(=O)Oc2nnco2)[C@H](S)C[C@H]1[C@H](C)N, C14H19N3O4S2

Frequencies (harmonic, cm-1): 19, 39, 51, 53, 67, 77, 85, 98, 112, 128, 136, 143, 159, 172, 190, 197, 205, 239, 257, 271, 280, 292, 301, 308, 330, 343, 351, 374, 382, 411, 420, 458, 468, 476, 541, 570, 606, 640, 650, 654, 666, 676, 688, 721, 728, 736, 766, 811, 846, 861, 863, 877, 916, 924, 929, 959, 974, 979, 989, 995, 1010, 1039, 1060, 1073, 1079, 1105, 1120, 1134, 1135, 1156, 1170, 1186, 1203, 1222, 1231, 1252, 1256, 1263, 1278, 1308, 1310, 1339, 1350, 1376, 1382, 1394, 1397, 1412, 1441, 1468, 1484, 1488, 1506, 1509, 1513, 1516, 1558, 1645, 1659, 1821, 2162, 2687, 2714, 2997, 3016, 3026, 3041, 3067, 3072, 3096, 3105, 3110, 3120, 3131, 3145, 3157, 3301, 3456, 3495, 3582
Zero-point energy: 854.0 kJ/mol
Entropy at 298.15 K (vibrations below 60 cm^-1 counted as 60): 684.1 J/(mol K)
Rotational constants (GHz): 0.427, 0.137, 0.130

42
C14H19N3O4S2
C -3.310 -1.758 0.564
C -2.153 -1.493 0.355
C -0.745 -1.119 0.114
O 0.145 -2.044 0.726
C -0.099 -2.341 2.091
C -0.551 0.307 0.663
C 0.806 0.930 0.321
S 2.145 0.090 1.276
C 0.901 2.368 0.784
O 1.671 3.185 0.374
O 0.003 2.652 1.793
C 0.072 3.907 2.266
N -0.724 4.877 2.008
N -0.259 5.941 2.799
C 0.759 5.486 3.437
O 1.039 4.187 3.159
C 1.097 0.853 -1.188
S -0.030 1.930 -2.149
C 0.940 -0.581 -1.679
C -0.449 -1.143 -1.396
C -0.684 -2.508 -2.064
C 0.483 -3.479 -1.978
N -0.945 -2.244 -3.483
H -4.330 -1.996 0.742
H 0.006 -1.460 2.727
H -1.091 -2.771 2.228
H 0.657 -3.067 2.376
H -1.323 0.938 0.222
H -0.711 0.314 1.739
H 3.038 1.073 1.097
H 1.388 5.999 4.141
H 2.110 1.205 -1.372
H 0.594 3.079 -1.866
H 1.122 -0.619 -2.752
H 1.692 -1.193 -1.181
H -1.189 -0.465 -1.835
H -1.545 -2.968 -1.567
H 1.339 -3.101 -2.537
H 0.777 -3.650 -0.947
H 0.193 -4.433 -2.419
H -1.008 -3.117 -3.992
H -1.833 -1.773 -3.600

C#C[C@]1(OC)C[C@](S)(C(=O)Oc2nnco2)[C@@H](S)C[C@@H]1[C@@H](C)N, C14H19N3O4S2

Frequencies (harmonic, cm-1): 37, 42, 43, 50, 65, 74, 89, 99, 120, 131, 143, 159, 171, 185, 188, 202, 209, 225, 240, 257, 278, 283, 293, 299, 307, 346, 353, 365, 384, 415, 443, 471, 474, 484, 490, 562, 598, 637, 642, 649, 654, 687, 700, 709, 711, 768, 785, 819, 848, 871, 878, 901, 908, 919, 932, 959, 967, 975, 985, 988, 999, 1026, 1034, 1051, 1103, 1115, 1117, 1137, 1139, 1151, 1174, 1182, 1185, 1210, 1236, 1249, 1256, 1258, 1268, 1311, 1315, 1338, 1344, 1372, 1378, 1388, 1397, 1400, 1424, 1476, 1485, 1494, 1504, 1508, 1516, 1519, 1560, 1642, 1665, 1825, 2164, 2682, 2718, 3025, 3027, 3028, 3047, 3056, 3062, 3098, 3101, 3110, 3122, 3130, 3137, 3147, 3301, 3448, 3491, 3591
Zero-point energy: 853.6 kJ/mol
Entropy at 298.15 K (vibrations below 60 cm^-1 counted as 60): 682.8 J/(mol K)
Rotational constants (GHz): 0.339, 0.172, 0.143

42
C14H19N3O4S2
C 1.434 1.545 1.182
C 1.051 0.987 0.185
C 0.548 0.311 -1.025
O 1.151 0.859 -2.192
C 1.042 2.265 -2.353
C -0.982 0.481 -1.140
C -1.777 -0.264 -0.067
S -3.551 -0.026 -0.473
C -1.649 0.341 1.322
O -1.565 -0.258 2.350
O -1.735 1.723 1.284
C -1.732 2.315 2.485
N -0.768 2.946 3.049
N -1.309 3.434 4.250
C -2.532 3.041 4.270
O -2.889 2.322 3.176
C -1.362 -1.744 -0.006
S -1.811 -2.699 -1.491
C 0.157 -1.861 0.151
C 0.930 -1.187 -0.988
C 2.462 -1.407 -0.911
C 2.839 -2.796 -0.416
N 3.153 -1.199 -2.184
H 1.715 2.060 2.070
H 1.653 2.514 -3.215
H 1.418 2.793 -1.476
H 0.014 2.573 -2.550
H -1.270 0.072 -2.110
H -1.242 1.537 -1.115
H -4.023 -0.688 0.593
H -3.275 3.213 5.026
H -1.844 -2.208 0.851
H -3.136 -2.619 -1.344
H 0.447 -1.425 1.109
H 0.405 -2.919 0.190
H 0.592 -1.606 -1.942
H 2.867 -0.677 -0.205
H 2.377 -3.569 -1.036
H 3.918 -2.906 -0.488
H 2.543 -2.965 0.616
H 2.815 -0.350 -2.614
H 2.922 -1.958 -2.816

N#C[C@H](O[C@@H]1CCCCOCC1)c1cnoc1, C12H16N2O3

Frequencies (harmonic, cm-1): 16, 32, 37, 64, 96, 109, 169, 191, 213, 217, 240, 284, 293, 313, 348, 386, 423, 437, 474, 497, 541, 560, 604, 644, 650, 777, 809, 822, 846, 864, 866, 883, 894, 902, 919, 931, 933, 951, 1006, 1008, 1044, 1064, 1075, 1110, 1130, 1147, 1148, 1159, 1174, 1207, 1237, 1242, 1268, 1276, 1291, 1310, 1321, 1333, 1350, 1366, 1372, 1392, 1401, 1405, 1411, 1414, 1422, 1427, 1477, 1483, 1484, 1485, 1506, 1508, 1524, 1663, 2286, 2997, 3004, 3009, 3020, 3028, 3036, 3042, 3060, 3068, 3076, 3080, 3085, 3099, 3114, 3247, 3292
Zero-point energy: 720.2 kJ/mol
Entropy at 298.15 K (vibrations below 60 cm^-1 counted as 60): 526.0 J/(mol K)
Rotational constants (GHz): 0.911, 0.234, 0.212

33
C12H16N2O3
N 1.468 1.229 3.768
C 1.438 0.479 2.889
C 1.425 -0.471 1.747
O 0.208 -0.422 1.058
C -0.013 0.795 0.313
C -1.524 0.924 0.182
C -2.182 -0.042 -0.816
C -2.548 0.590 -2.159
C -1.391 1.123 -2.984
O -0.728 2.182 -2.305
C 0.602 1.908 -1.922
C 0.759 0.710 -0.996
C 1.630 -1.871 2.226
C 2.562 -2.372 3.175
N 2.460 -3.667 3.320
O 1.440 -4.060 2.461
C 0.964 -2.980 1.828
H 2.259 -0.180 1.098
H 0.354 1.637 0.910
H -1.759 1.951 -0.093
H -1.922 0.756 1.183
H -1.544 -0.916 -0.971
H -3.101 -0.426 -0.374
H -3.084 -0.141 -2.769
H -3.238 1.418 -1.980
H -1.768 1.524 -3.926
H -0.685 0.324 -3.230
H 0.951 2.814 -1.428
H 1.226 1.749 -2.809
H 1.828 0.616 -0.786
H 0.468 -0.208 -1.507
H 3.289 -1.834 3.761
H 0.157 -3.137 1.137

C[C@H](Cc1ccc(N)cc1)OC(=O)CCCl, C12H16ClNO2

Frequencies (harmonic, cm-1): 20, 26, 41, 49, 72, 90, 105, 112, 175, 205, 235, 260, 273, 300, 326, 337, 389, 405, 418, 450, 460, 513, 568, 597, 634, 652, 694, 735, 788, 793, 797, 831, 840, 859, 872, 904, 927, 954, 975, 976, 1030, 1034, 1074, 1084, 1105, 1116, 1144, 1170, 1176, 1199, 1214, 1235, 1251, 1302, 1305, 1308, 1327, 1341, 1357, 1376, 1393, 1410, 1425, 1472, 1473, 1488, 1498, 1502, 1507, 1560, 1633, 1658, 1676, 1778, 3044, 3047, 3070, 3085, 3102, 3112, 3114, 3129, 3138, 3164, 3165, 3176, 3180, 3183, 3565, 3667
Zero-point energy: 695.2 kJ/mol
Entropy at 298.15 K (vibrations below 60 cm^-1 counted as 60): 552.2 J/(mol K)
Rotational constants (GHz): 1.534, 0.141, 0.134

32
C12H16ClNO2
C -1.591 -0.413 1.670
C -1.056 -0.341 0.260
C -0.224 0.909 -0.009
C 1.099 0.859 0.704
C 1.327 1.564 1.883
C 2.540 1.479 2.555
C 3.566 0.674 2.060
N 4.810 0.630 2.697
C 3.348 -0.033 0.875
C 2.133 0.060 0.213
O -2.216 -0.335 -0.611
C -2.017 -0.773 -1.859
O -0.960 -1.174 -2.283
C -3.287 -0.702 -2.666
C -3.076 -1.268 -4.053
Cl -4.596 -1.182 -4.985
H -2.226 0.448 1.877
H -2.175 -1.320 1.813
H -0.763 -0.414 2.376
H -0.466 -1.225 0.020
H -0.796 1.784 0.306
H -0.059 0.983 -1.084
H 0.544 2.195 2.286
H 2.696 2.045 3.465
H 5.332 -0.212 2.518
H 4.775 0.832 3.682
H 4.139 -0.651 0.470
H 1.984 -0.494 -0.706
H -3.609 0.339 -2.717
H -4.070 -1.245 -2.139
H -2.779 -2.310 -4.017
H -2.327 -0.709 -4.603